# Bonds broken and formed (calculated, isolated molecules, 298.15 K, bond dissociation enthalpies in kJ/mol, from a machine-learned potential, ±2 kJ/mol)

CC(=O)NC1CCCC1=O + C → CC + O=CNC1CCCC1=O: ΔH 37.7 kJ/mol
  broken: C-C in CC(=O)NC1CCCC1=O 372.9, C-H in C 438.0
  formed: C-C in CC 376.5, C-H in O=CNC1CCCC1=O 396.7